Computed isomers (isolated molecules, 298.15 K, ±1.7 kJ/mol)

**C8H7BrF2**

isomer: ΔH relative to the lowest isomer listed (kJ/mol)
- Fc1ccc([C@H](F)CBr)cc1: 30.0
- Fc1ccc(C[C@H](F)Br)cc1: 29.0
- FC(F)[C@H](Br)c1ccccc1: 11.6
- FC(F)Cc1ccccc1Br: 0.0

**C6H6F2N2O**

- N#CCCC(=O)/N=C/C(F)F: 15.6
- N#CCC[C@](O)(C#N)C(F)F: 6.2
- N#CC[C@](O)(C#N)CC(F)F: 0.0

**C10H12N2O4S2**

- O=S(=O)(c1cncnc1)[C@H]1C[C@]2(O)O[C@@H](S)C[C@@H]12: 133.9
- O=S(=O)(c1cncnc1)[C@H]1C[C@@]2(O)O[C@H](S)C[C@H]12: 112.3
- O=S(=O)(c1cncnc1)[C@H]1C[C@]2(O)O[C@H](S)C[C@H]12: 5.6
- O=S(=O)(c1cncnc1)[C@H]1C[C@]2(O)O[C@@H](S)C[C@H]12: 0.0

**C4H12BNO**

- COCBCCN: 160.3
- NCCBCCO: 114.9
- CN(C)BCCO: 0.0